Calculated forces (±0.009 eV/Å), one bond to hydrogen stretched or pressed. Atoms in the order of the SMILES, hydrogens last

molecule,bond,relaxed length (Å),length (Å),"force on H, away from its neighbour (eV/Å)",energy above the relaxed shape (eV)
CC(=O)NCC#C[N+](=O)[O-],C1–H12,1.09,1.42,-4.65,1.02
C=CO[C@@H](/C=C/OC(C)=O)c1ccc(C)cc1,C17–H33,1.07,0.94,6.71,0.38